Computed enthalpies of homolysis (gas phase, 298.15 K, some bonds left out, ±2 kJ/mol):

CCc1cc(C(=O)OC)c(C(F)(F)F)o1:

{"bond": "C-H", "radicals_formed": "CCc1[c]c(C(=O)OC)c(C(F)(F)F)o1 + [H] (hydrogen atom)", "enthalpy_of_homolysis_kj_per_mol": 510.0}
{"bond": "C-F", "radicals_formed": "CCc1cc(C(=O)OC)c([C](F)F)o1 + [F] (fluorine atom)", "enthalpy_of_homolysis_kj_per_mol": 484.8}
{"bond": "C-C", "radicals_formed": "[CH2]C (ethyl radical) + COC(=O)c1c[c]oc1C(F)(F)F", "enthalpy_of_homolysis_kj_per_mol": 476.6}
{"bond": "C-C", "radicals_formed": "CCc1cc(C(=O)OC)[c]o1 + F[C](F)F", "enthalpy_of_homolysis_kj_per_mol": 471.5}
{"bond": "C-C", "radicals_formed": "CCc1c[c]c(C(F)(F)F)o1 + CO[C]=O", "enthalpy_of_homolysis_kj_per_mol": 469.1}
{"bond": "C-H", "radicals_formed": "[CH2]Cc1cc(C(=O)OC)c(C(F)(F)F)o1 + [H] (hydrogen atom)", "enthalpy_of_homolysis_kj_per_mol": 428.3}
{"bond": "C-O", "radicals_formed": "CCc1cc([C]=O)c(C(F)(F)F)o1 + C[O] (methoxy radical)", "enthalpy_of_homolysis_kj_per_mol": 421.9}
{"bond": "C-H", "radicals_formed": "[CH2]OC(=O)c1cc(CC)oc1C(F)(F)F + [H] (hydrogen atom)", "enthalpy_of_homolysis_kj_per_mol": 416.3}
{"bond": "C-O", "radicals_formed": "CCc1cc(C([O])=O)c(C(F)(F)F)o1 + [CH3] (methyl radical)", "enthalpy_of_homolysis_kj_per_mol": 374.1}
{"bond": "C-H", "radicals_formed": "C[CH]c1cc(C(=O)OC)c(C(F)(F)F)o1 + [H] (hydrogen atom)", "enthalpy_of_homolysis_kj_per_mol": 359.6}
{"bond": "C-C", "radicals_formed": "[CH3] (methyl radical) + [CH2]c1cc(C(=O)OC)c(C(F)(F)F)o1", "enthalpy_of_homolysis_kj_per_mol": 320.0}

COCC(C)(C)C(C)C:

{"bond": "C-H", "radicals_formed": "[CH2]C(C)(COC)C(C)C + [H] (hydrogen atom)", "enthalpy_of_homolysis_kj_per_mol": 425.8}
{"bond": "C-H", "radicals_formed": "[CH2]C(C)C(C)(C)COC + [H] (hydrogen atom)", "enthalpy_of_homolysis_kj_per_mol": 422.7}
{"bond": "C-H", "radicals_formed": "COCC(C)(C)[C](C)C + [H] (hydrogen atom)", "enthalpy_of_homolysis_kj_per_mol": 403.5}
{"bond": "C-H", "radicals_formed": "[CH2]OCC(C)(C)C(C)C + [H] (hydrogen atom)", "enthalpy_of_homolysis_kj_per_mol": 402.0}
{"bond": "C-H", "radicals_formed": "CO[CH]C(C)(C)C(C)C + [H] (hydrogen atom)", "enthalpy_of_homolysis_kj_per_mol": 399.3}
{"bond": "C-C", "radicals_formed": "C[CH]C(C)(C)COC + [CH3] (methyl radical)", "enthalpy_of_homolysis_kj_per_mol": 363.9}
{"bond": "C-C", "radicals_formed": "COC[C](C)C(C)C + [CH3] (methyl radical)", "enthalpy_of_homolysis_kj_per_mol": 362.6}
{"bond": "C-O", "radicals_formed": "C[O] (methoxy radical) + [CH2]C(C)(C)C(C)C", "enthalpy_of_homolysis_kj_per_mol": 361.4}
{"bond": "C-C", "radicals_formed": "COC[C](C)C + C[CH]C (isopropyl radical)", "enthalpy_of_homolysis_kj_per_mol": 350.0}
{"bond": "C-O", "radicals_formed": "[CH3] (methyl radical) + CC(C)C(C)(C)C[O]", "enthalpy_of_homolysis_kj_per_mol": 349.7}
{"bond": "C-C", "radicals_formed": "[CH2]OC + C[C](C)C(C)C", "enthalpy_of_homolysis_kj_per_mol": 347.8}

CN(C)CC(=O)OCP(C)C:

{"bond": "C-H", "radicals_formed": "[CH2]P(C)COC(=O)CN(C)C + [H] (hydrogen atom)", "enthalpy_of_homolysis_kj_per_mol": 409.1}
{"bond": "C-H", "radicals_formed": "CN(C)CC(=O)O[CH]P(C)C + [H] (hydrogen atom)", "enthalpy_of_homolysis_kj_per_mol": 403.6}
{"bond": "C-H", "radicals_formed": "[CH2]N(C)CC(=O)OCP(C)C + [H] (hydrogen atom)", "enthalpy_of_homolysis_kj_per_mol": 389.2}
{"bond": "C-O", "radicals_formed": "CN(C)C[C]=O + CP(C)C[O]", "enthalpy_of_homolysis_kj_per_mol": 378.2}
{"bond": "C-C", "radicals_formed": "[CH2]N(C)C + CP(C)CO[C]=O", "enthalpy_of_homolysis_kj_per_mol": 349.1}
{"bond": "C-H", "radicals_formed": "CN(C)[CH]C(=O)OCP(C)C + [H] (hydrogen atom)", "enthalpy_of_homolysis_kj_per_mol": 339.0}
{"bond": "C-N", "radicals_formed": "[CH3] (methyl radical) + C[N]CC(=O)OCP(C)C", "enthalpy_of_homolysis_kj_per_mol": 335.8}
{"bond": "C-P", "radicals_formed": "C[P]COC(=O)CN(C)C + [CH3] (methyl radical)", "enthalpy_of_homolysis_kj_per_mol": 317.7}
{"bond": "C-N", "radicals_formed": "C[N]C + [CH2]C(=O)OCP(C)C", "enthalpy_of_homolysis_kj_per_mol": 311.6}
{"bond": "C-P", "radicals_formed": "[CH2]OC(=O)CN(C)C + C[P]C", "enthalpy_of_homolysis_kj_per_mol": 299.0}

OCC[SiH2]C[SiH3]:

{"bond": "O-H", "radicals_formed": "[O]CC[SiH2]C[SiH3] + [H] (hydrogen atom)", "enthalpy_of_homolysis_kj_per_mol": 440.5}
{"bond": "C-H", "radicals_formed": "OCC[SiH2][CH][SiH3] + [H] (hydrogen atom)", "enthalpy_of_homolysis_kj_per_mol": 415.4}
{"bond": "C-H", "radicals_formed": "OC[CH][SiH2]C[SiH3] + [H] (hydrogen atom)", "enthalpy_of_homolysis_kj_per_mol": 405.4}
{"bond": "C-H", "radicals_formed": "O[CH]C[SiH2]C[SiH3] + [H] (hydrogen atom)", "enthalpy_of_homolysis_kj_per_mol": 391.8}
{"bond": "Si-H", "radicals_formed": "OCC[SiH]C[SiH3] + [H] (hydrogen atom)", "enthalpy_of_homolysis_kj_per_mol": 391.0}
{"bond": "C-O", "radicals_formed": "[OH] (hydroxyl radical) + [CH2]C[SiH2]C[SiH3]", "enthalpy_of_homolysis_kj_per_mol": 385.8}
{"bond": "Si-H", "radicals_formed": "OCC[SiH2]C[SiH2] + [H] (hydrogen atom)", "enthalpy_of_homolysis_kj_per_mol": 383.8}
{"bond": "C-Si", "radicals_formed": "OCC[SiH2] + [CH2][SiH3]", "enthalpy_of_homolysis_kj_per_mol": 378.6}
{"bond": "C-Si", "radicals_formed": "[CH2][SiH2]CCO + [SiH3]", "enthalpy_of_homolysis_kj_per_mol": 370.1}
{"bond": "C-Si", "radicals_formed": "[CH2]CO + [SiH2]C[SiH3]", "enthalpy_of_homolysis_kj_per_mol": 367.3}
{"bond": "C-C", "radicals_formed": "[CH2]O + [CH2][SiH2]C[SiH3]", "enthalpy_of_homolysis_kj_per_mol": 353.2}

CC(=O)Nc1cccc2cc(C(N)=O)[nH]c12:

{"bond": "C-H", "radicals_formed": "CC(=O)Nc1cccc2[c]c(C(N)=O)[nH]c12 + [H] (hydrogen atom)", "enthalpy_of_homolysis_kj_per_mol": 498.2}
{"bond": "C-H", "radicals_formed": "CC(=O)Nc1cc[c]c2cc(C(N)=O)[nH]c12 + [H] (hydrogen atom)", "enthalpy_of_homolysis_kj_per_mol": 476.2}
{"bond": "C-H", "radicals_formed": "CC(=O)Nc1c[c]cc2cc(C(N)=O)[nH]c12 + [H] (hydrogen atom)", "enthalpy_of_homolysis_kj_per_mol": 474.5}
{"bond": "C-H", "radicals_formed": "CC(=O)Nc1[c]ccc2cc(C(N)=O)[nH]c12 + [H] (hydrogen atom)", "enthalpy_of_homolysis_kj_per_mol": 474.3}
{"bond": "N-H", "radicals_formed": "CC(=O)Nc1cccc2cc(C([NH])=O)[nH]c12 + [H] (hydrogen atom)", "enthalpy_of_homolysis_kj_per_mol": 462.0}
{"bond": "C-C", "radicals_formed": "CC(=O)Nc1cccc2c[c][nH]c12 + N[C]=O", "enthalpy_of_homolysis_kj_per_mol": 454.7}
{"bond": "C-N", "radicals_formed": "CC(=O)Nc1cccc2cc([C]=O)[nH]c12 + [NH2] (amino radical)", "enthalpy_of_homolysis_kj_per_mol": 414.7}
{"bond": "C-H", "radicals_formed": "[CH2]C(=O)Nc1cccc2cc(C(N)=O)[nH]c12 + [H] (hydrogen atom)", "enthalpy_of_homolysis_kj_per_mol": 410.1}
{"bond": "N-H", "radicals_formed": "CC(=O)[N]c1cccc2cc(C(N)=O)[nH]c12 + [H] (hydrogen atom)", "enthalpy_of_homolysis_kj_per_mol": 385.8}
{"bond": "C-C", "radicals_formed": "[CH3] (methyl radical) + NC(=O)c1cc2cccc(N[C]=O)c2[nH]1", "enthalpy_of_homolysis_kj_per_mol": 374.1}
{"bond": "N-H", "radicals_formed": "CC(=O)Nc1cccc2c1[N]C(C(N)=O)=C2 + [H] (hydrogen atom)", "enthalpy_of_homolysis_kj_per_mol": 370.0}

COC(=O)C[N+](=O)[O-]:

{"bond": "C-O", "radicals_formed": "C[O] (methoxy radical) + O=[C]C[N+](=O)[O-]", "enthalpy_of_homolysis_kj_per_mol": 421.0}
{"bond": "C-H", "radicals_formed": "[CH2]OC(=O)C[N+](=O)[O-] + [H] (hydrogen atom)", "enthalpy_of_homolysis_kj_per_mol": 420.5}
{"bond": "C-H", "radicals_formed": "COC(=O)[CH][N+](=O)[O-] + [H] (hydrogen atom)", "enthalpy_of_homolysis_kj_per_mol": 414.5}
{"bond": "C-O", "radicals_formed": "[CH3] (methyl radical) + [O]C(=O)C[N+](=O)[O-]", "enthalpy_of_homolysis_kj_per_mol": 382.1}
{"bond": "C-C", "radicals_formed": "CO[C]=O + [CH2][N+](=O)[O-]", "enthalpy_of_homolysis_kj_per_mol": 369.6}
{"bond": "C-N", "radicals_formed": "[CH2]C(=O)OC + O=[N+][O-]", "enthalpy_of_homolysis_kj_per_mol": 216.9}

OC1CCC(O)CC1:

{"bond": "O-H", "radicals_formed": "[O]C1CCC(O)CC1 + [H] (hydrogen atom)", "enthalpy_of_homolysis_kj_per_mol": 442.8}
{"bond": "C-H", "radicals_formed": "OC1[CH]CC(O)CC1 + [H] (hydrogen atom)", "enthalpy_of_homolysis_kj_per_mol": 417.2}
{"bond": "C-O", "radicals_formed": "[OH] (hydroxyl radical) + OC1CC[CH]CC1", "enthalpy_of_homolysis_kj_per_mol": 401.4}
{"bond": "C-H", "radicals_formed": "O[C]1CCC(O)CC1 + [H] (hydrogen atom)", "enthalpy_of_homolysis_kj_per_mol": 394.4}

C=Cc1ccc2ccc(Br)cc2n1:

{"bond": "C-H", "radicals_formed": "C=Cc1ccc2ccc(Br)[c]c2n1 + [H] (hydrogen atom)", "enthalpy_of_homolysis_kj_per_mol": 485.8}
{"bond": "C-H", "radicals_formed": "C=Cc1ccc2c[c]c(Br)cc2n1 + [H] (hydrogen atom)", "enthalpy_of_homolysis_kj_per_mol": 478.8}
{"bond": "C-H", "radicals_formed": "C=Cc1ccc2[c]cc(Br)cc2n1 + [H] (hydrogen atom)", "enthalpy_of_homolysis_kj_per_mol": 472.6}
{"bond": "C-H", "radicals_formed": "C=Cc1c[c]c2ccc(Br)cc2n1 + [H] (hydrogen atom)", "enthalpy_of_homolysis_kj_per_mol": 471.2}
{"bond": "C-H", "radicals_formed": "C=Cc1[c]cc2ccc(Br)cc2n1 + [H] (hydrogen atom)", "enthalpy_of_homolysis_kj_per_mol": 469.9}
{"bond": "C-C", "radicals_formed": "[CH]=C (vinyl radical) + Brc1ccc2cc[c]nc2c1", "enthalpy_of_homolysis_kj_per_mol": 467.1}
{"bond": "C-H", "radicals_formed": "[CH]=Cc1ccc2ccc(Br)cc2n1 + [H] (hydrogen atom)", "enthalpy_of_homolysis_kj_per_mol": 463.1}
{"bond": "C-H", "radicals_formed": "C=[C]c1ccc2ccc(Br)cc2n1 + [H] (hydrogen atom)", "enthalpy_of_homolysis_kj_per_mol": 440.6}
{"bond": "C-Br", "radicals_formed": "C=Cc1ccc2cc[c]cc2n1 + [Br] (bromine atom)", "enthalpy_of_homolysis_kj_per_mol": 343.1}